## Electron affinities of radicals (calculated, isolated molecules, 298.15 K, ±0.5 kcal/mol)

{"radical": "[NH]C(=O)c1cnn[nH]1", "anion": "[NH-]C(=O)c1cnn[nH]1", "electron_affinity_kcal_per_mol": 84.4}
{"radical": "NC(=O)C1=CN=N[N]1", "anion": "NC(=O)c1cnn[n-]1", "electron_affinity_kcal_per_mol": 92.4}
{"radical": "C=Cc1nc([NH])cs1", "anion": "C=Cc1nc([NH-])cs1", "electron_affinity_kcal_per_mol": 37.8}
{"radical": "[C]#CCCS(C)=O", "anion": "[C-]#CCCS(C)=O", "electron_affinity_kcal_per_mol": 78.6}
{"radical": "C#CC[CH]S(C)=O", "anion": "C#CC[CH-]S(C)=O", "electron_affinity_kcal_per_mol": 40.2}
{"radical": "C#CCCS([CH2])=O", "anion": "C#CCCS([CH2-])=O", "electron_affinity_kcal_per_mol": 44.8}
{"radical": "[C]#CCNC(=O)CS", "anion": "[C-]#CCNC(=O)CS", "electron_affinity_kcal_per_mol": 79.6}
{"radical": "C#CC[N]C(=O)CS", "anion": "C#CC[N-]C(=O)CS", "electron_affinity_kcal_per_mol": 76.6}
{"radical": "C#CCNC(=O)[CH]S", "anion": "C#CCNC(=O)[CH-]S", "electron_affinity_kcal_per_mol": 45.3}
{"radical": "C#CCNC(=O)C[S]", "anion": "C#CCNC(=O)C[S-]", "electron_affinity_kcal_per_mol": 62.1}
{"radical": "C=CCSC=CC([NH])=O", "anion": "C=CCSC=CC([NH-])=O", "electron_affinity_kcal_per_mol": 68.6}
{"radical": "[CH2]C(=O)OCSCBr", "anion": "[CH2-]C(=O)OCSCBr", "electron_affinity_kcal_per_mol": 52.1}
{"radical": "[CH2]S(=O)(=O)CC=S", "anion": "[CH2-]S(=O)(=O)CC=S", "electron_affinity_kcal_per_mol": 62.6}
{"radical": "CS(=O)(=O)[CH]C=S", "anion": "CS(=O)(=O)[CH-]C=S", "electron_affinity_kcal_per_mol": 74.9}
{"radical": "CC#CC1=NN=C[N]1", "anion": "CC#Cc1nnc[n-]1", "electron_affinity_kcal_per_mol": 77.0}